Calculated bond lengths and angles (gas phase, atoms numbered as in the SMILES, hydrogens last):

**C[C@H]1C[C@@H](S(N)(=O)=O)CCC[C@H]1N(C)N**

| bond | length (Å) |
| --- | --- |
| C1-C2 | 1.524 |
| C2-C3 | 1.536 |
| C3-C4 | 1.531 |
| C4-S5 | 1.784 |
| S5-N6 | 1.650 |
| S5=O7 | 1.431 |
| S5=O8 | 1.431 |
| C4-C9 | 1.533 |
| C9-C10 | 1.528 |
| C10-C11 | 1.528 |
| C11-C12 | 1.535 |
| C12-N13 | 1.471 |
| N13-C14 | 1.457 |
| N13-N15 | 1.432 |
| C12-C2 | 1.537 |
| C1-H16 | 1.091 |
| C1-H17 | 1.086 |
| C1-H18 | 1.091 |
| C2-H19 | 1.090 |
| C3-H20 | 1.090 |
| C3-H21 | 1.092 |
| C4-H22 | 1.092 |
| N6-H23 | 1.010 |
| N6-H24 | 1.010 |
| C9-H25 | 1.090 |
| C9-H26 | 1.092 |
| C10-H27 | 1.091 |
| C10-H28 | 1.094 |
| C11-H29 | 1.092 |
| C11-H30 | 1.087 |
| C12-H31 | 1.106 |
| C14-H32 | 1.086 |
| C14-H33 | 1.088 |
| C14-H34 | 1.102 |
| N15-H35 | 1.022 |
| N15-H36 | 1.012 |

| angle | value (degrees) |
| --- | --- |
| C1-C2-C3 | 108.5 |
| C1-C2-C12 | 112.7 |
| C3-C2-C12 | 112.5 |
| C2-C3-C4 | 115.7 |
| C3-C4-S5 | 110.4 |
| C3-C4-C9 | 112.7 |
| S5-C4-C9 | 106.8 |
| C4-S5-N6 | 103.2 |
| C4-S5-O7 | 108.0 |
| C4-S5-O8 | 108.2 |
| N6-S5-O7 | 107.1 |
| N6-S5-O8 | 107.7 |
| O7-S5-O8 | 121.2 |
| C4-C9-C10 | 114.6 |

**C[C@H]1C[C@@H](S(N)(=O)=O)CCC[C@@H]1N(C)N**

| bond | length (Å) |
| --- | --- |
| C1-C2 | 1.525 |
| C2-C3 | 1.539 |
| C3-C4 | 1.525 |
| C4-S5 | 1.786 |
| S5-N6 | 1.650 |
| S5=O7 | 1.432 |
| S5=O8 | 1.431 |
| C4-C9 | 1.534 |
| C9-C10 | 1.528 |
| C10-C11 | 1.528 |
| C11-C12 | 1.532 |
| C12-N13 | 1.470 |
| N13-C14 | 1.450 |
| N13-N15 | 1.425 |
| C12-C2 | 1.537 |
| C1-H16 | 1.092 |
| C1-H17 | 1.085 |
| C1-H18 | 1.090 |
| C2-H19 | 1.093 |
| C3-H20 | 1.090 |
| C3-H21 | 1.092 |
| C4-H22 | 1.092 |
| N6-H23 | 1.010 |
| N6-H24 | 1.010 |
| C9-H25 | 1.092 |
| C9-H26 | 1.090 |
| C10-H27 | 1.092 |
| C10-H28 | 1.091 |
| C11-H29 | 1.092 |
| C11-H30 | 1.094 |
| C12-H31 | 1.096 |
| C14-H32 | 1.089 |
| C14-H33 | 1.099 |
| C14-H34 | 1.089 |
| N15-H35 | 1.019 |
| N15-H36 | 1.012 |

| angle | value (degrees) |
| --- | --- |
| C1-C2-C3 | 108.9 |
| C1-C2-C12 | 111.2 |
| C3-C2-C12 | 110.6 |
| C2-C3-C4 | 114.6 |
| C3-C4-S5 | 110.2 |
| C3-C4-C9 | 115.2 |
| S5-C4-C9 | 108.2 |
| C4-S5-N6 | 103.1 |
| C4-S5-O7 | 108.5 |
| C4-S5-O8 | 108.1 |
| N6-S5-O7 | 107.9 |
| N6-S5-O8 | 106.9 |
| O7-S5-O8 | 120.9 |
| C4-C9-C10 | 115.0 |

**C[C@H]1C[C@H](S)[C@H](Nc2cnnn2[Si](C)(C)C)CCO1**

| bond | length (Å) |
| --- | --- |
| C1-C2 | 1.515 |
| C2-C3 | 1.523 |
| C3-C4 | 1.527 |
| C4-S5 | 1.829 |
| C4-C6 | 1.537 |
| C6-N7 | 1.459 |
| N7-C8 | 1.385 |
| C8:C9 | 1.375 |
| C9:N10 | 1.364 |
| N10:N11 | 1.290 |
| N11:N12 | 1.380 |
| N12-Si13 | 1.784 |
| Si13-C14 | 1.856 |
| Si13-C15 | 1.848 |
| Si13-C16 | 1.863 |
| C6-C17 | 1.532 |
| C17-C18 | 1.525 |
| C18-O19 | 1.415 |
| O19-C2 | 1.423 |
| N12:C8 | 1.359 |
| C1-H20 | 1.090 |
| C1-H21 | 1.088 |
| C1-H22 | 1.089 |
| C2-H23 | 1.097 |
| C3-H24 | 1.093 |
| C3-H25 | 1.091 |
| C4-H26 | 1.091 |
| S5-H27 | 1.338 |
| C6-H28 | 1.094 |
| N7-H29 | 1.012 |
| C9-H30 | 1.075 |
| C14-H31 | 1.091 |
| C14-H32 | 1.090 |
| C14-H33 | 1.091 |
| C15-H34 | 1.089 |
| C15-H35 | 1.088 |
| C15-H36 | 1.091 |
| C16-H37 | 1.091 |
| C16-H38 | 1.092 |
| C16-H39 | 1.091 |
| C17-H40 | 1.091 |
| C17-H41 | 1.091 |
| C18-H42 | 1.089 |
| C18-H43 | 1.096 |

| angle | value (degrees) |
| --- | --- |
| C1-C2-C3 | 111.0 |
| C1-C2-O19 | 107.4 |
| C3-C2-O19 | 108.6 |
| C2-C3-C4 | 116.3 |
| C3-C4-S5 | 112.4 |
| C3-C4-C6 | 115.1 |
| S5-C4-C6 | 112.5 |
| C4-C6-N7 | 107.0 |
| C4-C6-C17 | 113.7 |
| N7-C6-C17 | 112.6 |
| C6-N7-C8 | 117.0 |
| N7-C8-C9 | 132.4 |
| N7-C8-N12 | 122.0 |
| C9-C8-N12 | 105.5 |

**C[C@H]1C[C@H](S)[C@@H](Nc2cnnn2[Si](C)(C)C)CCO1**

| bond | length (Å) |
| --- | --- |
| C1-C2 | 1.514 |
| C2-C3 | 1.519 |
| C3-C4 | 1.526 |
| C4-S5 | 1.828 |
| C4-C6 | 1.547 |
| C6-N7 | 1.459 |
| N7-C8 | 1.383 |
| C8:C9 | 1.376 |
| C9:N10 | 1.364 |
| N10:N11 | 1.289 |
| N11:N12 | 1.382 |
| N12-Si13 | 1.783 |
| Si13-C14 | 1.856 |
| Si13-C15 | 1.848 |
| Si13-C16 | 1.862 |
| C6-C17 | 1.528 |
| C17-C18 | 1.536 |
| C18-O19 | 1.422 |
| O19-C2 | 1.431 |
| N12:C8 | 1.360 |
| C1-H20 | 1.089 |
| C1-H21 | 1.088 |
| C1-H22 | 1.089 |
| C2-H23 | 1.094 |
| C3-H24 | 1.092 |
| C3-H25 | 1.095 |
| C4-H26 | 1.089 |
| S5-H27 | 1.338 |
| C6-H28 | 1.092 |
| N7-H29 | 1.011 |
| C9-H30 | 1.075 |
| C14-H31 | 1.091 |
| C14-H32 | 1.090 |
| C14-H33 | 1.091 |
| C15-H34 | 1.088 |
| C15-H35 | 1.092 |
| C15-H36 | 1.089 |
| C16-H37 | 1.091 |
| C16-H38 | 1.092 |
| C16-H39 | 1.091 |
| C17-H40 | 1.090 |
| C17-H41 | 1.091 |
| C18-H42 | 1.092 |
| C18-H43 | 1.089 |

| angle | value (degrees) |
| --- | --- |
| C1-C2-C3 | 111.3 |
| C1-C2-O19 | 107.2 |
| C3-C2-O19 | 111.2 |
| C2-C3-C4 | 116.4 |
| C3-C4-S5 | 113.5 |
| C3-C4-C6 | 114.9 |
| S5-C4-C6 | 108.0 |
| C4-C6-N7 | 112.2 |
| C4-C6-C17 | 115.6 |
| N7-C6-C17 | 108.3 |
| C6-N7-C8 | 117.7 |
| N7-C8-C9 | 132.2 |
| N7-C8-N12 | 122.3 |
| C9-C8-N12 | 105.4 |

**C[C@H]1C[C@@H](S)[C@@H](Nc2cnnn2[Si](C)(C)C)CCO1**

| bond | length (Å) |
| --- | --- |
| C1-C2 | 1.513 |
| C2-C3 | 1.525 |
| C3-C4 | 1.529 |
| C4-S5 | 1.823 |
| C4-C6 | 1.539 |
| C6-N7 | 1.463 |
| N7-C8 | 1.388 |
| C8:C9 | 1.375 |
| C9:N10 | 1.364 |
| N10:N11 | 1.290 |
| N11:N12 | 1.381 |
| N12-Si13 | 1.784 |
| Si13-C14 | 1.860 |
| Si13-C15 | 1.860 |
| Si13-C16 | 1.847 |
| C6-C17 | 1.532 |
| C17-C18 | 1.526 |
| C18-O19 | 1.423 |
| O19-C2 | 1.428 |
| N12:C8 | 1.359 |
| C1-H20 | 1.088 |
| C1-H21 | 1.089 |
| C1-H22 | 1.090 |
| C2-H23 | 1.097 |
| C3-H24 | 1.091 |
| C3-H25 | 1.093 |
| C4-H26 | 1.093 |
| S5-H27 | 1.340 |
| C6-H28 | 1.088 |
| N7-H29 | 1.012 |
| C9-H30 | 1.074 |
| C14-H31 | 1.092 |
| C14-H32 | 1.092 |
| C14-H33 | 1.091 |
| C15-H34 | 1.091 |
| C15-H35 | 1.091 |
| C15-H36 | 1.090 |
| C16-H37 | 1.089 |
| C16-H38 | 1.089 |
| C16-H39 | 1.091 |
| C17-H40 | 1.091 |
| C17-H41 | 1.093 |
| C18-H42 | 1.089 |
| C18-H43 | 1.093 |

| angle | value (degrees) |
| --- | --- |
| C1-C2-C3 | 110.8 |
| C1-C2-O19 | 106.8 |
| C3-C2-O19 | 112.6 |
| C2-C3-C4 | 116.6 |
| C3-C4-S5 | 109.3 |
| C3-C4-C6 | 114.6 |
| S5-C4-C6 | 110.0 |
| C4-C6-N7 | 109.3 |
| C4-C6-C17 | 114.0 |
| N7-C6-C17 | 112.1 |
| C6-N7-C8 | 116.3 |
| N7-C8-C9 | 132.3 |
| N7-C8-N12 | 122.1 |
| C9-C8-N12 | 105.5 |

**C[C@H]1C[C@H](S[C@@](C)(N)c2nnn[nH]2)CN1**

| bond | length (Å) |
| --- | --- |
| C1-C2 | 1.513 |
| C2-C3 | 1.552 |
| C3-C4 | 1.538 |
| C4-S5 | 1.805 |
| S5-C6 | 1.838 |
| C6-C7 | 1.533 |
| C6-N8 | 1.447 |
| C6-C9 | 1.498 |
| C9:N10 | 1.313 |
| N10:N11 | 1.362 |
| N11:N12 | 1.288 |
| N12:N13 | 1.344 |
| C4-C14 | 1.534 |
| C14-N15 | 1.457 |
| N15-C2 | 1.471 |
| N13:C9 | 1.338 |
| C1-H16 | 1.092 |
| C1-H17 | 1.089 |
| C1-H18 | 1.089 |
| C2-H19 | 1.092 |
| C3-H20 | 1.089 |
| C3-H21 | 1.091 |
| C4-H22 | 1.090 |
| C7-H23 | 1.090 |
| C7-H24 | 1.089 |
| C7-H25 | 1.089 |
| N8-H26 | 1.011 |
| N8-H27 | 1.013 |
| N13-H28 | 1.006 |
| C14-H29 | 1.094 |
| C14-H30 | 1.089 |
| N15-H31 | 1.015 |

| angle | value (degrees) |
| --- | --- |
| C1-C2-C3 | 113.9 |
| C1-C2-N15 | 111.2 |
| C3-C2-N15 | 106.9 |
| C2-C3-C4 | 104.4 |
| C3-C4-S5 | 110.0 |
| C3-C4-C14 | 102.9 |
| S5-C4-C14 | 117.6 |
| C4-S5-C6 | 101.7 |
| S5-C6-C7 | 105.3 |
| S5-C6-N8 | 110.6 |
| S5-C6-C9 | 110.3 |
| C7-C6-N8 | 114.0 |
| C7-C6-C9 | 109.0 |
| N8-C6-C9 | 107.6 |